Deprotonation enthalpies (computed, isolated molecules, 298.15 K, ±0.5 kcal/mol)

C#CCN=CCN(C)C:

ion formed: atom, deprotonation enthalpy (kcal/mol)
[C-]#CCN=CCN(C)C: C, 375.9

O=CC(O)C(=O)OCO:

O=C[C-](O)C(=O)OCO: C, 330.1
O=CC([O-])C(=O)OCO: O, 353.9